Isomers, computed (isolated molecules, 298.15 K)

**C15H22NOPS (±1.2 kJ/mol)**

isomer	relative enthalpy (kJ/mol)
CP(C)[C@@H](Sc1ccccc1O)[C@@H]1C[C@@H]2CCN[C@H]21	101
CP(C)[C@@H](Sc1ccccc1O)[C@H]1C[C@@H]2CCN[C@H]21	85
CP(C)[C@@H](Sc1ccccc1O)[C@@H]1C[C@@H]2CCN[C@@H]21	6
CP(C)[C@@H](Sc1ccccc1O)[C@H]1C[C@@H]2CCN[C@@H]21	0

**C14H14FOP (±3 kJ/mol)**

isomer	relative enthalpy (kJ/mol)
COc1ccc([P@@H]Cc2ccc(F)cc2)cc1	216
CP(C)(=O)c1cccc(-c2ccc(F)cc2)c1	0

**C11H6N2 (±2 kJ/mol)**

isomer	relative enthalpy (kJ/mol)
C#Cc1ccc2nc(C#C)[nH]c2c1	137
N#CCC#Cc1ccc(C#N)cc1	53
C#Cc1cccc2cc(C#N)[nH]c12	5
C#Cc1ccc2c(C#N)c[nH]c2c1	1
C#Cc1c[nH]c2cc(C#N)ccc12	0